**Computed conformers (isolated molecules, atoms numbered as in the SMILES, hydrogens last, from a machine-learned potential, ±0.1 kcal/mol)**

**F[C@@H]1CO[C@H](Cc2ccccc2)C1**

conformer,shape,energy above the lowest (kcal/mol)
1,O4-C5-C6-C7 179°; C5-C6-C7-C8 101°,0.00
2,O4-C5-C6-C7 176°; C5-C6-C7-C8 104°,0.03
3,O4-C5-C6-C7 -68°; C5-C6-C7-C8 -107°,0.54
4,O4-C5-C6-C7 -63°; C5-C6-C7-C8 77°,1.38

**N#C[C@@H]1C[C@H](C(=O)O)CO1**

conformer,shape,energy above the lowest (kcal/mol)
1,C4-C5-C6-O7 3°; C5-C6-O8-H15 179°,0.00
2,C4-C5-C6-O7 -140°; C5-C6-O8-H15 178°,0.70
3,C4-C5-C6-O7 -85°; C5-C6-O8-H15 -178°,0.89
4,C4-C5-C6-O7 110°; C5-C6-O8-H15 -3°; hydrogen bond O8-H···O10 1.98 Å,4.41

**N#C[C@@H]1C[C@H](C(F)(F)F)CO1**

conformer,shape,energy above the lowest (kcal/mol)
1,C4-C5-C6-F7 65°,0.00
2,C4-C5-C6-F7 60°,0.97

**N#C[C@@H]1C[C@H](C(N)=O)CO1**

conformer,shape,energy above the lowest (kcal/mol)
1,C4-C5-C6-N7 -49°; C5-C6-N7-H15 -175°,0.00
2,C4-C5-C6-N7 -77°; C5-C6-N7-H15 2°; hydrogen bond N7-H···O10 2.17 Å,0.36
3,C4-C5-C6-N7 138°; C5-C6-N7-H15 -4°,0.70
4,C4-C5-C6-N7 53°; C5-C6-N7-H15 -175°,2.69

**N#C[C@@H]1C[C@@H](C2CC2)CO1**

conformer,shape,energy above the lowest (kcal/mol)
1,C4-C5-C6-C7 -88°,0.00
2,C4-C5-C6-C7 -85°,0.34
3,C4-C5-C6-C7 83°,1.00
4,C4-C5-C6-C7 161°,1.23
5,C4-C5-C6-C7 42°,1.27

**N#C[C@@H]1C[C@H](C2CC2)CO1**

conformer,shape,energy above the lowest (kcal/mol)
1,C4-C5-C6-C7 159°,0.00
2,C4-C5-C6-C7 35°,0.84
3,C4-C5-C6-C7 -146°,1.17